Computed bond dissociation enthalpies (isolated molecules, 298.15 K, ±0.02 eV)

**CSC1CCOC1=O**

{"bond": "C-H", "radicals_formed": "CSC1[CH]COC1=O + hydrogen atom ([H])", "bond_dissociation_enthalpy_ev": 4.285}
{"bond": "C-H", "radicals_formed": "CSC1C[CH]OC1=O + hydrogen atom ([H])", "bond_dissociation_enthalpy_ev": 4.245}
{"bond": "C-H", "radicals_formed": "[CH2]SC1CCOC1=O + hydrogen atom ([H])", "bond_dissociation_enthalpy_ev": 4.127}
{"bond": "C-H", "radicals_formed": "CS[C]1CCOC1=O + hydrogen atom ([H])", "bond_dissociation_enthalpy_ev": 3.699}
{"bond": "C-S", "radicals_formed": "methyl radical ([CH3]) + O=C1OCCC1[S]", "bond_dissociation_enthalpy_ev": 3.310}
{"bond": "C-S", "radicals_formed": "C[S] + O=C1[CH]CCO1", "bond_dissociation_enthalpy_ev": 2.952}

**CSC1COC(=O)C1N**

{"bond": "N-H", "radicals_formed": "CSC1COC(=O)C1[NH] + hydrogen atom ([H])", "bond_dissociation_enthalpy_ev": 4.352}
{"bond": "C-H", "radicals_formed": "CSC1[CH]OC(=O)C1N + hydrogen atom ([H])", "bond_dissociation_enthalpy_ev": 4.164}
{"bond": "C-H", "radicals_formed": "[CH2]SC1COC(=O)C1N + hydrogen atom ([H])", "bond_dissociation_enthalpy_ev": 4.067}
{"bond": "C-H", "radicals_formed": "CS[C]1COC(=O)C1N + hydrogen atom ([H])", "bond_dissociation_enthalpy_ev": 4.006}
{"bond": "C-N", "radicals_formed": "CSC1[CH]C(=O)OC1 + amino radical ([NH2])", "bond_dissociation_enthalpy_ev": 3.509}
{"bond": "C-H", "radicals_formed": "CSC1COC(=O)[C]1N + hydrogen atom ([H])", "bond_dissociation_enthalpy_ev": 3.388}
{"bond": "C-S", "radicals_formed": "methyl radical ([CH3]) + NC1C(=O)OCC1[S]", "bond_dissociation_enthalpy_ev": 3.216}
{"bond": "C-S", "radicals_formed": "C[S] + NC1[CH]COC1=O", "bond_dissociation_enthalpy_ev": 3.137}

**C[Si](C)(C)C1CCOC1=O**

{"bond": "C-H", "radicals_formed": "[CH2][Si](C)(C)C1CCOC1=O + hydrogen atom ([H])", "bond_dissociation_enthalpy_ev": 4.400}
{"bond": "C-H", "radicals_formed": "C[Si](C)(C)C1C[CH]OC1=O + hydrogen atom ([H])", "bond_dissociation_enthalpy_ev": 4.175}
{"bond": "C-H", "radicals_formed": "C[Si](C)(C)C1[CH]COC1=O + hydrogen atom ([H])", "bond_dissociation_enthalpy_ev": 4.164}
{"bond": "C-Si", "radicals_formed": "methyl radical ([CH3]) + C[Si](C)C1CCOC1=O", "bond_dissociation_enthalpy_ev": 4.025}
{"bond": "C-H", "radicals_formed": "C[Si](C)(C)[C]1CCOC1=O + hydrogen atom ([H])", "bond_dissociation_enthalpy_ev": 3.990}
{"bond": "C-Si", "radicals_formed": "C[Si](C)C + O=C1[CH]CCO1", "bond_dissociation_enthalpy_ev": 3.787}

**C[Si](C)(C)C1COC(=O)C1**

{"bond": "C-H", "radicals_formed": "[CH2][Si](C)(C)C1COC(=O)C1 + hydrogen atom ([H])", "bond_dissociation_enthalpy_ev": 4.399}
{"bond": "C-H", "radicals_formed": "C[Si](C)(C)C1[CH]OC(=O)C1 + hydrogen atom ([H])", "bond_dissociation_enthalpy_ev": 4.138}
{"bond": "C-H", "radicals_formed": "C[Si](C)(C)[C]1COC(=O)C1 + hydrogen atom ([H])", "bond_dissociation_enthalpy_ev": 4.069}
{"bond": "C-Si", "radicals_formed": "methyl radical ([CH3]) + C[Si](C)C1COC(=O)C1", "bond_dissociation_enthalpy_ev": 4.040}
{"bond": "C-H", "radicals_formed": "C[Si](C)(C)C1[CH]C(=O)OC1 + hydrogen atom ([H])", "bond_dissociation_enthalpy_ev": 3.989}
{"bond": "C-Si", "radicals_formed": "C[Si](C)C + O=C1C[CH]CO1", "bond_dissociation_enthalpy_ev": 3.819}

**C[Si](C)(C)C1COC(=O)C1C1CCC1**

{"bond": "C-H", "radicals_formed": "[CH2][Si](C)(C)C1COC(=O)C1C1CCC1 + hydrogen atom ([H])", "bond_dissociation_enthalpy_ev": 4.392}
{"bond": "C-H", "radicals_formed": "C[Si](C)(C)C1COC(=O)C1C1[CH]CC1 + hydrogen atom ([H])", "bond_dissociation_enthalpy_ev": 4.348}
{"bond": "C-H", "radicals_formed": "C[Si](C)(C)C1COC(=O)C1C1C[CH]C1 + hydrogen atom ([H])", "bond_dissociation_enthalpy_ev": 4.346}
{"bond": "C-H", "radicals_formed": "C[Si](C)(C)C1COC(=O)C1[C]1CCC1 + hydrogen atom ([H])", "bond_dissociation_enthalpy_ev": 4.201}
{"bond": "C-H", "radicals_formed": "C[Si](C)(C)C1[CH]OC(=O)C1C1CCC1 + hydrogen atom ([H])", "bond_dissociation_enthalpy_ev": 4.134}
{"bond": "C-H", "radicals_formed": "C[Si](C)(C)[C]1COC(=O)C1C1CCC1 + hydrogen atom ([H])", "bond_dissociation_enthalpy_ev": 4.038}
{"bond": "C-Si", "radicals_formed": "methyl radical ([CH3]) + C[Si](C)C1COC(=O)C1C1CCC1", "bond_dissociation_enthalpy_ev": 4.032}
{"bond": "C-Si", "radicals_formed": "C[Si](C)C + O=C1OC[CH]C1C1CCC1", "bond_dissociation_enthalpy_ev": 3.836}
{"bond": "C-H", "radicals_formed": "C[Si](C)(C)C1COC(=O)[C]1C1CCC1 + hydrogen atom ([H])", "bond_dissociation_enthalpy_ev": 3.787}
{"bond": "C-C", "radicals_formed": "C[Si](C)(C)C1[CH]C(=O)OC1 + [CH]1CCC1", "bond_dissociation_enthalpy_ev": 3.588}

**C[Si](C)(C)C1COC(=O)C1Cc1ccccc1**

{"bond": "C-H", "radicals_formed": "C[Si](C)(C)C1COC(=O)C1Cc1cc[c]cc1 + hydrogen atom ([H])", "bond_dissociation_enthalpy_ev": 4.893}
{"bond": "C-H", "radicals_formed": "C[Si](C)(C)C1COC(=O)C1Cc1c[c]ccc1 + hydrogen atom ([H])", "bond_dissociation_enthalpy_ev": 4.876}
{"bond": "C-H", "radicals_formed": "C[Si](C)(C)C1COC(=O)C1Cc1[c]cccc1 + hydrogen atom ([H])", "bond_dissociation_enthalpy_ev": 4.855}
{"bond": "C-C", "radicals_formed": "[CH2]C1C(=O)OCC1[Si](C)(C)C + phenyl radical ([c]1ccccc1)", "bond_dissociation_enthalpy_ev": 4.530}
{"bond": "C-H", "radicals_formed": "[CH2][Si](C)(C)C1COC(=O)C1Cc1ccccc1 + hydrogen atom ([H])", "bond_dissociation_enthalpy_ev": 4.393}
{"bond": "C-H", "radicals_formed": "C[Si](C)(C)C1[CH]OC(=O)C1Cc1ccccc1 + hydrogen atom ([H])", "bond_dissociation_enthalpy_ev": 4.139}
{"bond": "C-H", "radicals_formed": "C[Si](C)(C)[C]1COC(=O)C1Cc1ccccc1 + hydrogen atom ([H])", "bond_dissociation_enthalpy_ev": 4.070}
{"bond": "C-Si", "radicals_formed": "methyl radical ([CH3]) + C[Si](C)C1COC(=O)C1Cc1ccccc1", "bond_dissociation_enthalpy_ev": 4.037}
{"bond": "C-H", "radicals_formed": "C[Si](C)(C)C1COC(=O)C1[CH]c1ccccc1 + hydrogen atom ([H])", "bond_dissociation_enthalpy_ev": 3.918}
{"bond": "C-H", "radicals_formed": "C[Si](C)(C)C1COC(=O)[C]1Cc1ccccc1 + hydrogen atom ([H])", "bond_dissociation_enthalpy_ev": 3.866}
{"bond": "C-Si", "radicals_formed": "C[Si](C)C + O=C1OC[CH]C1Cc1ccccc1", "bond_dissociation_enthalpy_ev": 3.850}
{"bond": "C-C", "radicals_formed": "C[Si](C)(C)C1[CH]C(=O)OC1 + benzyl radical ([CH2]c1ccccc1)", "bond_dissociation_enthalpy_ev": 3.084}

**N#CC1C(=O)OCC1F**

{"bond": "C-F", "radicals_formed": "N#CC1[CH]COC1=O + fluorine atom ([F])", "bond_dissociation_enthalpy_ev": 4.854}
{"bond": "C-C", "radicals_formed": "[C]#N + O=C1[CH]C(F)CO1", "bond_dissociation_enthalpy_ev": 4.823}
{"bond": "C-H", "radicals_formed": "N#CC1[C](F)COC1=O + hydrogen atom ([H])", "bond_dissociation_enthalpy_ev": 4.454}
{"bond": "C-H", "radicals_formed": "N#CC1C(=O)O[CH]C1F + hydrogen atom ([H])", "bond_dissociation_enthalpy_ev": 4.259}
{"bond": "C-H", "radicals_formed": "N#C[C]1C(=O)OCC1F + hydrogen atom ([H])", "bond_dissociation_enthalpy_ev": 3.951}

**N#CC1CCOC1=O**

{"bond": "C-C", "radicals_formed": "[C]#N + O=C1[CH]CCO1", "bond_dissociation_enthalpy_ev": 4.778}
{"bond": "C-H", "radicals_formed": "N#CC1[CH]COC1=O + hydrogen atom ([H])", "bond_dissociation_enthalpy_ev": 4.359}
{"bond": "C-H", "radicals_formed": "N#CC1C[CH]OC1=O + hydrogen atom ([H])", "bond_dissociation_enthalpy_ev": 4.237}
{"bond": "C-H", "radicals_formed": "N#C[C]1CCOC1=O + hydrogen atom ([H])", "bond_dissociation_enthalpy_ev": 3.825}